Enthalpies of homolysis of C=Cc1cc2cccc(C)c2[nH]1 (calculated, gas phase, 298.15 K, ±0.5 kcal/mol)

| bond | radicals formed | enthalpy of homolysis (kcal/mol) |
| --- | --- | --- |
| C-C | vinyl radical ([CH]=C) + Cc1cccc2c[c][nH]c12 | 125.0 |
| C-H | C=Cc1[c]c2cccc(C)c2[nH]1 + hydrogen atom ([H]) | 119.8 |
| C-H | C=Cc1cc2[c]ccc(C)c2[nH]1 + hydrogen atom ([H]) | 113.3 |
| C-H | C=Cc1cc2c[c]cc(C)c2[nH]1 + hydrogen atom ([H]) | 113.0 |
| C-H | C=Cc1cc2cc[c]c(C)c2[nH]1 + hydrogen atom ([H]) | 112.9 |
| C-H | [CH]=Cc1cc2cccc(C)c2[nH]1 + hydrogen atom ([H]) | 110.9 |
| C-C | C=Cc1cc2ccc[c]c2[nH]1 + methyl radical ([CH3]) | 104.8 |
| C-H | C=[C]c1cc2cccc(C)c2[nH]1 + hydrogen atom ([H]) | 103.5 |
| N-H | C=CC1=Cc2cccc(C)c2[N]1 + hydrogen atom ([H]) | 90.9 |
| C-H | [CH2]c1cccc2cc(C=C)[nH]c12 + hydrogen atom ([H]) | 88.9 |